One bond to hydrogen stretched or pressed: calculated positions (Å) and forces (eV/Å, ±0.009); atoms in the order of the SMILES, hydrogens last

molecule                    bond     relaxed length (Å)  length (Å)  force on H, away from its neighbour (eV/Å)  energy above the relaxed shape (eV)
C=C/C=C(\C=O)CCO            O9–H19   0.96                0.88        5.01                                        0.18
CC(C)(C)C1=CCC[C@@H]1Cl     C4–H19   1.09                0.96        6.32                                        0.36
CN(C)C[C@@H](F)OC(F)(F)F    C1–H12   1.09                1.00        3.69                                        0.15
CC#CC#CCCC(=O)O             O10–H18  0.97                1.25        -5.69                                       1.14
C[S@@](=O)N[C@H](CN)C(=O)O  C1–H13   1.09                1.41        -4.55                                       1.00
C[S@@](=O)CC[Si](C)(C)C     C9–H24   1.10                1.31        -3.93                                       0.53

**C=C/C=C(\C=O)CCO**

{"atoms": ["C", "C", "C", "C", "C", "O", "C", "C", "O", "H", "H", "H", "H", "H", "H", "H", "H", "H", "H"],
 "positions": [[0.57, -3.37, -0.97], [0.32, -2.38, -0.1], [-0.05, -1.05, -0.56], [-0.34, 0.05, 0.17], [-0.33, -0.02, 1.64], [-0.5, 0.95, 2.36], [-0.67, 1.36, -0.49], [0.34, 2.49, -0.25], [0.06, 3.27, 0.89], [0.5, -3.21, -2.04], [0.84, -4.36, -0.63], [0.4, -2.57, 0.95], [-0.08, -0.94, -1.64], [-0.19, -1.01, 2.09], [-0.75, 1.18, -1.56], [-1.65, 1.71, -0.15], [1.35, 2.07, -0.21], [0.31, 3.17, -1.1], [-0.12, 2.71, 1.55]],
 "forces": [[0.0, 0.0, 0.02], [0.0, 0.0, -0.04], [0.01, -0.01, -0.01], [-0.02, 0.02, -0.02], [-0.02, 0.08, 0.09], [0.01, -0.04, -0.09], [0.02, -0.01, 0.02], [0.02, 0.02, -0.09], [1.01, 3.03, -3.74], [0.0, 0.0, 0.01], [-0.01, 0.02, 0.0], [0.0, -0.01, 0.01], [0.0, 0.0, 0.0], [0.01, -0.03, 0.0], [0.0, 0.01, 0.01], [-0.02, 0.0, 0.0], [0.0, 0.01, 0.01], [0.01, -0.01, 0.01], [-1.03, -3.07, 3.82]]}

**CC(C)(C)C1=CCC[C@@H]1Cl**

{"atoms": ["C", "C", "C", "C", "C", "C", "C", "C", "C", "Cl", "H", "H", "H", "H", "H", "H", "H", "H", "H", "H", "H", "H", "H", "H", "H"],
 "positions": [[-0.36, 2.12, -0.8], [-0.28, 1.09, 0.33], [0.85, 1.5, 1.28], [-1.6, 1.11, 1.11], [0.02, -0.28, -0.22], [0.28, -0.61, -1.49], [0.61, -2.06, -1.66], [0.9, -2.5, -0.22], [0.1, -1.52, 0.63], [-1.56, -2.2, 0.92], [-1.17, 1.88, -1.49], [-0.56, 3.11, -0.38], [0.57, 2.17, -1.35], [0.92, 0.82, 2.13], [0.67, 2.5, 1.67], [1.81, 1.5, 0.76], [-1.57, 0.44, 1.97], [-2.43, 0.8, 0.48], [-1.77, 2.0, 1.42], [0.25, 0.08, -2.33], [1.46, -2.23, -2.33], [-0.24, -2.61, -2.08], [1.96, -2.34, -0.01], [0.66, -3.53, 0.0], [0.5, -1.37, 1.63]],
 "forces": [[0.0, 0.02, 0.06], [0.03, -0.15, -0.02], [0.0, 0.0, -0.01], [1.02, -5.55, -1.99], [0.02, 0.02, 0.01], [0.0, 0.03, -0.06], [-0.02, -0.03, 0.01], [0.01, 0.0, 0.0], [0.0, 0.0, 0.0], [0.0, 0.0, 0.0], [-0.02, -0.02, -0.02], [0.0, 0.0, -0.01], [0.01, 0.01, -0.01], [0.0, 0.0, -0.01], [0.0, 0.0, 0.01], [-0.01, 0.01, 0.01], [0.02, -0.11, -0.04], [0.04, -0.09, -0.02], [-1.11, 5.87, 2.07], [0.01, -0.02, 0.03], [-0.01, 0.0, 0.0], [0.01, 0.0, 0.01], [-0.01, 0.01, 0.0], [0.0, 0.0, 0.0], [-0.01, 0.0, -0.01]]}

**CN(C)C[C@@H](F)OC(F)(F)F**

{"atoms": ["C", "N", "C", "C", "C", "F", "O", "C", "F", "F", "F", "H", "H", "H", "H", "H", "H", "H", "H", "H"],
 "positions": [[-0.08, -0.91, -2.42], [-0.55, -0.14, -1.27], [-1.99, -0.31, -1.13], [0.17, -0.53, -0.08], [0.23, 0.58, 0.94], [-1.01, 0.84, 1.46], [1.05, 0.13, 1.99], [1.72, 1.09, 2.67], [2.36, 0.51, 3.66], [2.61, 1.72, 1.9], [0.91, 2.02, 3.17], [-0.56, -0.6, -3.24], [0.98, -0.75, -2.56], [-0.26, -1.99, -2.3], [-2.36, 0.29, -0.3], [-2.48, 0.02, -2.04], [-2.26, -1.36, -0.95], [1.21, -0.74, -0.34], [-0.24, -1.43, 0.41], [0.6, 1.51, 0.51]],
 "forces": [[1.7, -1.08, 2.83], [0.07, -0.01, 0.08], [-0.02, -0.01, -0.02], [-0.01, -0.01, 0.03], [0.01, 0.0, -0.01], [0.0, 0.0, 0.01], [-0.01, 0.0, 0.0], [0.0, -0.01, 0.0], [0.0, 0.01, 0.0], [0.01, 0.01, -0.01], [0.0, 0.0, 0.0], [-1.79, 1.15, -3.02], [0.02, -0.03, 0.05], [0.04, -0.03, 0.06], [-0.01, 0.01, 0.01], [-0.01, 0.0, -0.01], [0.01, 0.0, 0.0], [-0.01, 0.0, 0.0], [0.01, 0.01, -0.01], [0.0, 0.0, 0.0]]}

**CC#CC#CCCC(=O)O**

{"atoms": ["C", "C", "C", "C", "C", "C", "C", "C", "O", "O", "H", "H", "H", "H", "H", "H", "H", "H"],
 "positions": [[4.17, -1.69, 2.51], [2.91, -1.37, 1.83], [1.87, -1.11, 1.27], [0.69, -0.81, 0.64], [-0.35, -0.56, 0.09], [-1.6, -0.23, -0.59], [-1.57, 1.18, -1.18], [-2.86, 1.51, -1.87], [-3.81, 0.78, -1.98], [-2.84, 2.76, -2.39], [4.01, -1.78, 3.58], [4.58, -2.62, 2.13], [4.9, -0.9, 2.34], [-1.8, -0.95, -1.38], [-2.44, -0.31, 0.11], [-1.4, 1.92, -0.4], [-0.76, 1.29, -1.89], [-3.95, 2.93, -2.94]],
 "forces": [[-0.02, 0.01, 0.02], [-0.04, 0.0, -0.04], [0.04, -0.01, 0.03], [0.04, -0.01, 0.03], [-0.05, 0.02, -0.03], [-0.04, -0.05, 0.01], [0.11, 0.1, 0.01], [-0.53, 0.37, -0.38], [-0.05, -0.21, 0.07], [-4.48, 0.87, -2.31], [0.0, 0.0, -0.01], [0.0, 0.0, 0.0], [0.01, 0.0, 0.0], [0.0, 0.01, 0.0], [0.01, 0.01, -0.01], [0.0, -0.01, 0.01], [0.01, -0.02, 0.0], [4.95, -1.09, 2.6]]}

**C[S@@](=O)N[C@H](CN)C(=O)O**

{"atoms": ["C", "S", "O", "N", "C", "C", "N", "C", "O", "O", "H", "H", "H", "H", "H", "H", "H", "H", "H", "H"],
 "positions": [[1.75, 0.15, -2.01], [1.72, -1.08, -0.71], [2.52, -0.49, 0.38], [0.06, -0.94, -0.34], [-0.34, 0.33, 0.29], [-1.21, 0.04, 1.51], [-0.56, -0.97, 2.34], [-1.13, 1.2, -0.68], [-1.37, 2.35, -0.45], [-1.57, 0.57, -1.77], [2.78, 0.18, -2.36], [1.09, -0.15, -2.82], [1.39, 1.41, -1.48], [-0.13, -1.68, 0.32], [0.54, 0.89, 0.61], [-1.4, 1.0, 2.01], [-2.17, -0.36, 1.18], [-1.15, -1.23, 3.11], [0.31, -0.61, 2.71], [-1.22, -0.33, -1.72]],
 "forces": [[-0.98, 3.33, 1.54], [-0.03, 0.42, 0.08], [-0.02, -0.12, -0.03], [0.0, 0.0, -0.02], [-0.01, 0.0, 0.02], [0.03, -0.03, -0.02], [-0.03, 0.0, -0.01], [0.0, -0.06, -0.01], [0.0, 0.04, 0.0], [-0.01, 0.0, 0.02], [-0.04, 0.26, 0.1], [-0.12, 0.2, 0.04], [1.23, -4.02, -1.74], [-0.01, -0.03, 0.02], [-0.01, 0.0, 0.0], [0.0, 0.02, 0.01], [-0.02, -0.01, 0.0], [0.01, 0.0, 0.0], [0.02, 0.0, 0.01], [0.0, 0.01, -0.01]]}

**C[S@@](=O)CC[Si](C)(C)C**

{"atoms": ["C", "S", "O", "C", "C", "Si", "C", "C", "C", "H", "H", "H", "H", "H", "H", "H", "H", "H", "H", "H", "H", "H", "H", "H", "H"],
 "positions": [[0.06, 3.05, -2.61], [-0.21, 2.92, -0.84], [-1.67, 3.08, -0.62], [0.13, 1.15, -0.72], [-0.16, 0.66, 0.69], [0.05, -1.19, 0.92], [-1.16, -2.09, -0.19], [-0.29, -1.62, 2.71], [1.79, -1.68, 0.47], [-0.13, 4.09, -2.88], [-0.64, 2.39, -3.12], [1.1, 2.79, -2.84], [1.18, 1.0, -1.0], [-0.51, 0.66, -1.46], [-1.19, 0.94, 0.95], [0.49, 1.18, 1.4], [-2.19, -1.8, 0.04], [-1.08, -3.17, -0.05], [-0.98, -1.88, -1.24], [0.4, -1.09, 3.37], [-1.3, -1.34, 2.99], [-0.17, -2.69, 2.88], [2.52, -1.13, 1.07], [1.99, -2.96, 0.67], [2.01, -1.48, -0.58]],
 "forces": [[0.01, 0.02, 0.0], [-0.02, 0.01, -0.01], [0.01, -0.01, 0.01], [-0.03, 0.0, -0.02], [0.03, 0.0, -0.01], [-0.05, -0.21, 0.06], [0.01, 0.01, 0.0], [-0.01, 0.01, -0.02], [0.46, -3.32, 0.53], [0.0, -0.01, 0.0], [0.0, 0.0, 0.0], [0.0, 0.0, 0.0], [0.02, 0.0, -0.01], [0.01, 0.01, 0.01], [0.0, -0.01, 0.01], [0.0, 0.01, 0.0], [-0.01, 0.01, 0.0], [0.01, 0.01, 0.01], [0.0, 0.0, 0.0], [0.0, 0.0, 0.01], [0.0, 0.0, 0.0], [0.0, 0.01, -0.01], [0.07, -0.18, 0.05], [-0.57, 3.84, -0.61], [0.04, -0.19, 0.0]]}